## Tautomers (calculated, gas phase, 298.15 K, ±0.03 eV)

tautomer A	tautomer B	ΔH (A to B) (eV)	ΔG (A to B) (eV)
O=C1C=CC=C(C(O)=NCC(F)(F)F)C1	O=C(NCC(F)(F)F)c1cccc(O)c1	-1.362	-1.347
O=C1C=CC=C(C(=O)NCC(F)(F)F)C1	O=C(NCC(F)(F)F)c1cccc(O)c1	-0.799	-0.772
OC(=NCC(F)(F)F)c1cccc(O)c1	O=C(NCC(F)(F)F)c1cccc(O)c1	-0.579	-0.576